## Enthalpies of isomers (calculated, gas phase, 298.15 K)

### C4H3F (±0.6 kJ/mol)

isomer: enthalpy above the lowest of these (kJ/mol)
- C#C/C=C/F: 0
- C#C/C=C\F: 1

### C16H23N5O3 (±1.4 kJ/mol)

- C#CN(C[C@H]1C[C@@H](C(C)(C)CC(N)=O)[C@H](C(N)=O)N1)c1ccno1: 0
- C#CN(C[C@H]1C[C@@H](C(C)(C)CC(N)=O)[C@@H](C(N)=O)N1)c1ccno1: 1
- C#CN(C[C@H]1C[C@H](C(C)(C)CC(N)=O)[C@H](C(N)=O)N1)c1ccno1: 13
- C#CN(C[C@H]1C[C@H](C(C)(C)CC(N)=O)[C@@H](C(N)=O)N1)c1ccno1: 14

### C9H18O4 (±2 kJ/mol)

- COCCC(=O)O[C@H](C)CCCO: 0
- COCCC(=O)O[C@H](C)CCOC: 47

### C13H18N4O2S (±1.3 kJ/mol)

- CC(=O)[C@H]1[C@H](CN)CO[C@@H]2c3nnccc3S[C@@H]2[C@@H]1N: 0
- CC(=O)[C@H]1[C@@H](CN)CO[C@H]2c3nnccc3S[C@H]2[C@@H]1N: 8
- CC(=O)[C@H]1[C@H](CN)CO[C@H]2c3nnccc3S[C@@H]2[C@@H]1N: 10
- CC(=O)[C@H]1[C@H](CN)CO[C@H]2c3nnccc3S[C@@H]2[C@H]1N: 18